**Tautomers (computed, isolated molecules, 298.15 K, ±0.016 to 0.04 eV)**

| tautomer A | tautomer B | ΔH (A to B) (eV) | ΔG (A to B) (eV) |
| --- | --- | --- | --- |
| CC(=O)CC(C)N=O | CC(O)=CC(C)N=O | 0.342 | 0.398 |
| CC(=O)CC(C)N=O | C=C(O)CC(C)N=O | 0.511 | 0.528 |
| CC(=O)CC(C)N=O | C=C(O)CC(=C)NO | 0.371 | 0.420 |
| CC(=O)CC(C)N=O | CC(=O)CC(C)=NO | -0.748 | -0.724 |
| COC(=O)c1csc(NC(C)=O)n1 | COC(=O)c1csc(=NC(C)=O)[nH]1 | 0.256 | 0.270 |
| COC(=O)c1csc(NC(C)=O)n1 | C=C(O)Nc1nc(C(=O)OC)cs1 | 1.021 | 1.044 |
| COC(=O)c1csc(NC(C)=O)n1 | C=C(O)N=c1[nH]c(C(=O)OC)cs1 | 1.263 | 1.290 |
| COC(=O)c1csc(NC(C)=O)n1 | COC(=O)c1csc(N=C(C)O)n1 | 0.182 | 0.218 |
| CC(=O)Nc1ccc2nc(S)[nH]c2c1 | CC(O)=Nc1ccc2nc(S)[nH]c2c1 | 0.473 | 0.487 |
| CC(=O)Nc1ccc2nc(S)[nH]c2c1 | CC(=O)Nc1ccc2[nH]c(S)nc2c1 | 0.055 | 0.056 |
| CC(=O)Nc1ccc2nc(S)[nH]c2c1 | C=C(O)Nc1ccc2[nH]c(S)nc2c1 | 1.098 | 1.129 |
| CC(=O)Nc1ccc2nc(S)[nH]c2c1 | CC(O)=Nc1ccc2[nH]c(S)nc2c1 | 0.489 | 0.513 |
| CS(=O)(=O)c1c[nH]c(CN)n1 | CS(=O)(=O)c1cnc(CN)[nH]1 | 0.046 | 0.048 |
| O=C(CC(F)(F)F)c1cccc(C(F)(F)F)c1 | OC(=CC(F)(F)F)c1cccc(C(F)(F)F)c1 | 0.358 | 0.359 |
| C=CCC(=O)C=CCSC | CC=CC(=O)C=CCSC | -0.164 | -0.179 |
| C=CCC(=O)C=CCSC | C=CC=C(O)C=CCSC | 0.168 | 0.169 |
| COCNC(=O)C(N)Br | COCNC(O)C(=N)Br | 1.044 | 1.028 |
| COCNC(=O)C(N)Br | COCN=C(O)C(N)Br | 0.528 | 0.544 |
| COCNC(=O)C(N)Br | COCNC(O)=C(N)Br | 1.273 | 1.265 |
| COC(=O)COC(=O)CS(C)(=O)=O | COC(O)=COC(O)=CS(C)(=O)=O | 1.876 | 1.869 |
| COC(=O)COC(=O)CS(C)(=O)=O | COC(O)=COC(=O)CS(C)(=O)=O | 1.102 | 1.102 |
| COC(=O)COC(=O)CS(C)(=O)=O | COC(=O)COC(O)=CS(C)(=O)=O | 0.693 | 0.721 |
| COC(O)C(=O)OCNC(C)=O | C=C(O)NCOC(=O)C(O)OC | 1.035 | 1.071 |
| COC(O)C(=O)OCNC(C)=O | COC(O)=C(O)OCN=C(C)O | 1.838 | 1.865 |
| COC(O)C(=O)OCNC(C)=O | COC(=O)C(O)OCNC(C)=O | 0.009 | 0.043 |
| COC(O)C(=O)OCNC(C)=O | COC(O)=C(O)OCNC(C)=O | 1.178 | 1.186 |
| N#CCOCOCC(N)=O | N#CCOCOCC(=N)O | 0.552 | 0.576 |
| N#CCOCOCC(N)=O | N#CCOCOC=C(N)O | 1.073 | 1.081 |
| CC(=O)CCN=[N+]=[N-] | C=C(O)CCN=[N+]=[N-] | 0.491 | 0.522 |
| CC(=O)CCN=[N+]=[N-] | CC(O)=CCN=[N+]=[N-] | 0.432 | 0.448 |
| C#CN(N)c1cc(N(C)c2nnc[nH]2)c(CN)nn1 | C#CN(N)c1cc(N(C)c2ncn[nH]2)c(CN)nn1 | -0.242 | -0.244 |
| C#CN(N)c1cc(N(C)c2nnc[nH]2)c(CN)nn1 | C#CN(N)c1cc(N(C)c2nc[nH]n2)c(CN)nn1 | -0.096 | -0.135 |